Computed proton affinities (gas phase, 298.15 K, from a machine-learned potential, ±1.8 kJ/mol)

COC(=O)BCP(C)C:

| ion formed | atom | proton affinity (kJ/mol) |
| --- | --- | --- |
| COC(=O)BC[PH+](C)C | P | 968.9 |

COCBCC=O:

| ion formed | atom | proton affinity (kJ/mol) |
| --- | --- | --- |
| C[OH+]CBCC=O | O | 890.9 |

COCB[SiH3]:

| ion formed | atom | proton affinity (kJ/mol) |
| --- | --- | --- |
| C[OH+]CB[SiH3] | O | 816.6 |